Bond strengths (computed, gas phase, 298.15 K, ±0.03 eV):

C=Cc1cccc(S(=O)(=O)NCS)c1:

bond: radicals formed; bond dissociation enthalpy (eV)
C-C: [CH]=C + O=S(=O)(NCS)c1c[c]ccc1; 5.025
C-H: C=Cc1cc[c]c(S(=O)(=O)NCS)c1 + [H]; 4.971
C-H: C=Cc1[c]c(S(=O)(=O)NCS)ccc1 + [H]; 4.933
C-H: C=Cc1c[c]cc(S(=O)(=O)NCS)c1 + [H]; 4.909
C-H: C=Cc1[c]ccc(S(=O)(=O)NCS)c1 + [H]; 4.883
C-H: [CH]=Cc1cccc(S(=O)(=O)NCS)c1 + [H]; 4.823
C-H: C=[C]c1cccc(S(=O)(=O)NCS)c1 + [H]; 4.487
N-H: C=Cc1cccc(S(=O)(=O)[N]CS)c1 + [H]; 4.451
C-H: C=Cc1cccc(S(=O)(=O)N[CH]S)c1 + [H]; 3.987
S-H: C=Cc1cccc(S(=O)(=O)NC[S])c1 + [H]; 3.807
C-S: C=Cc1c[c]ccc1 + O=[S](=O)NCS; 3.708
C-N: C=Cc1cccc(S([NH])(=O)=O)c1 + [CH2]S; 3.680
N-S: C=Cc1cccc([S](=O)=O)c1 + [NH]CS; 3.149
C-S: [CH2]NS(=O)(=O)c1cccc(C=C)c1 + [SH]; 3.006

C=Cc1cccc(S(=O)(=O)NCSC)c1:

C-C: [CH]=C + CSCNS(=O)(=O)c1c[c]ccc1; 5.054
C-H: C=Cc1cc[c]c(S(=O)(=O)NCSC)c1 + [H]; 4.972
C-H: C=Cc1[c]c(S(=O)(=O)NCSC)ccc1 + [H]; 4.927
C-H: C=Cc1[c]ccc(S(=O)(=O)NCSC)c1 + [H]; 4.915
C-H: C=Cc1c[c]cc(S(=O)(=O)NCSC)c1 + [H]; 4.909
C-H: [CH]=Cc1cccc(S(=O)(=O)NCSC)c1 + [H]; 4.822
C-H: C=[C]c1cccc(S(=O)(=O)NCSC)c1 + [H]; 4.491
N-H: C=Cc1cccc(S(=O)(=O)[N]CSC)c1 + [H]; 4.462
C-H: [CH2]SCNS(=O)(=O)c1cccc(C=C)c1 + [H]; 4.138
C-H: C=Cc1cccc(S(=O)(=O)N[CH]SC)c1 + [H]; 4.017
C-S: C=Cc1c[c]ccc1 + CSCN[S](=O)=O; 3.709
C-N: C=Cc1cccc(S([NH])(=O)=O)c1 + [CH2]SC; 3.678
C-S: C=Cc1cccc(S(=O)(=O)NC[S])c1 + [CH3]; 3.285
N-S: C=Cc1cccc([S](=O)=O)c1 + CSC[NH]; 3.212
C-S: [CH2]NS(=O)(=O)c1cccc(C=C)c1 + C[S]; 2.993